Computed conformers of CSc1cc(C(N)=O)no1 (isolated molecules, atoms numbered as in the SMILES, hydrogens last, ±0.1 kcal/mol)

conformer: shape | ΔE (kcal/mol)
1: C1-S2-C3-C4 0°; C4-C5-C6-N7 -180°; C5-C6-N7-H15 -2° | 0.00
2: C1-S2-C3-C4 179°; C4-C5-C6-N7 -179°; C5-C6-N7-H15 -2° | 0.36
3: C1-S2-C3-C4 164°; C4-C5-C6-N7 31°; C5-C6-N7-H15 20° | 6.56